## Electron affinities of radicals, calculated (gas phase, 298.15 K, machine-learned potential, ±0.02 eV)

radical: anion, electron affinity (eV)
CCc1ncc([O])cn1: CCc1ncc([O-])cn1, 2.754